**Computed geometry and vibrations (gas phase, Å, at the energy minimum)**

**N#Cc1ccc2cc(CN)oc2c1, C10H8N2O**

21
N#Cc1ccc2cc(CN)oc2c1
C -0.2649 -0.0435 1.0070
H -0.5020 3.0860 -1.8653
C -1.3073 2.4083 -1.5813
C -0.7800 1.3948 -0.6265
C 1.7170 -1.9825 0.9988
O 0.2695 0.6369 -1.0897
H -0.7374 -0.7283 3.0035
C -0.1038 -0.8495 2.1371
H -2.0598 3.0006 -1.0632
H -2.6343 1.2162 -2.5717
H 1.0385 -2.4555 2.9796
C 0.8880 -1.8145 2.1236
C -1.1431 1.0299 0.6265
N 3.5446 -3.8204 1.0427
C 2.7290 -2.9980 1.0223
H -1.1930 1.3316 -3.3089
C 1.5760 -1.1894 -0.1403
C 0.5777 -0.2372 -0.0931
H -1.9357 1.4716 1.2048
N -1.8901 1.8615 -2.8026
H 2.2113 -1.3187 -1.0031

Vibrational wavenumbers, cm⁻¹: 62, 71, 119, 138, 206, 247, 262, 310, 362, 410, 442, 463, 486, 536, 586, 640, 659, 720, 749, 761, 810, 842, 845, 882, 893, 901, 952, 971, 983, 1105, 1134, 1146, 1153, 1178, 1225, 1290, 1305, 1332, 1364, 1384, 1398, 1467, 1484, 1519, 1616, 1641, 1667, 1670, 2278, 3062, 3114, 3199, 3215, 3223, 3260, 3505, 3590
Zero-point energy: 423.6 kJ/mol
Entropy at 298.15 K (vibrations below 60 cm^-1 counted as 60): 429.0 J/(mol K)
Rotational constants (GHz): 2.357, 0.420, 0.365

**O=Cc1ccc(CO)nn1, C6H6N2O2**

16
O=Cc1ccc(CO)nn1
N 0.8278 0.9680 0.0027
H -0.0777 -2.2710 -0.0341
C 0.9210 -0.3542 -0.0242
C -0.2001 -1.1969 -0.0146
O -3.8151 1.0041 0.1020
C -2.7386 1.5515 0.0833
H 2.4195 -1.5300 -0.9593
C -1.4560 0.7988 0.0464
N -0.3681 1.5559 0.0376
C -1.4326 -0.6018 0.0223
H 2.8237 0.9410 -0.0419
H -2.3625 -1.1512 0.0338
O 3.2978 0.0992 -0.0792
C 2.3227 -0.9036 -0.0670
H 2.4643 -1.5550 0.8013
H -2.6262 2.6453 0.0908

Vibrational wavenumbers, cm⁻¹: 50, 88, 167, 169, 249, 283, 403, 408, 414, 496, 504, 648, 682, 758, 778, 847, 861, 1011, 1026, 1037, 1064, 1102, 1122, 1182, 1247, 1268, 1271, 1309, 1373, 1408, 1469, 1483, 1514, 1602, 1633, 1764, 3002, 3009, 3036, 3194, 3217, 3708
Zero-point energy: 310.2 kJ/mol
Entropy at 298.15 K (vibrations below 60 cm^-1 counted as 60): 388.2 J/(mol K)
Rotational constants (GHz): 4.648, 0.728, 0.632